Computed tautomeric equilibria (isolated molecules, 298.15 K, machine-learned potential, ±0.4 kcal/mol):

{"tautomer_a": "NCCC(O)=NCO", "tautomer_b": "NCCC(=O)NCO", "delta_h_a_to_b_kcal_per_mol": -13.8, "delta_g_a_to_b_kcal_per_mol": -13.5}
{"tautomer_a": "NCC=C(O)NCO", "tautomer_b": "NCCC(=O)NCO", "delta_h_a_to_b_kcal_per_mol": -21.7, "delta_g_a_to_b_kcal_per_mol": -21.8}
{"tautomer_a": "NCC=C(O)NCS", "tautomer_b": "NCCC(=O)NCS", "delta_h_a_to_b_kcal_per_mol": -21.0, "delta_g_a_to_b_kcal_per_mol": -21.2}
{"tautomer_a": "NCCC(O)=NCS", "tautomer_b": "NCCC(=O)NCS", "delta_h_a_to_b_kcal_per_mol": -14.8, "delta_g_a_to_b_kcal_per_mol": -14.7}
{"tautomer_a": "NCCNC(O)=CBr", "tautomer_b": "NCCNC(=O)CBr", "delta_h_a_to_b_kcal_per_mol": -22.6, "delta_g_a_to_b_kcal_per_mol": -23.8}
{"tautomer_a": "NCCN=C(O)CBr", "tautomer_b": "NCCNC(=O)CBr", "delta_h_a_to_b_kcal_per_mol": -12.7, "delta_g_a_to_b_kcal_per_mol": -13.7}
{"tautomer_a": "NCCNC(O)=CC=O", "tautomer_b": "NCCNC(=O)CC=O", "delta_h_a_to_b_kcal_per_mol": -2.3, "delta_g_a_to_b_kcal_per_mol": -3.9}
{"tautomer_a": "NCCNC(=O)C=CO", "tautomer_b": "NCCNC(=O)CC=O", "delta_h_a_to_b_kcal_per_mol": 0.0, "delta_g_a_to_b_kcal_per_mol": -1.3}
{"tautomer_a": "NCCN=C(O)C=CO", "tautomer_b": "NCCNC(=O)CC=O", "delta_h_a_to_b_kcal_per_mol": -12.1, "delta_g_a_to_b_kcal_per_mol": -14.1}
{"tautomer_a": "NCCN=C(O)CC=O", "tautomer_b": "NCCNC(=O)CC=O", "delta_h_a_to_b_kcal_per_mol": -15.1, "delta_g_a_to_b_kcal_per_mol": -15.2}
{"tautomer_a": "NCC=C(O)NCCN", "tautomer_b": "NCCNC(=O)CCN", "delta_h_a_to_b_kcal_per_mol": -21.1, "delta_g_a_to_b_kcal_per_mol": -21.6}
{"tautomer_a": "NCCN=C(O)CCN", "tautomer_b": "NCCNC(=O)CCN", "delta_h_a_to_b_kcal_per_mol": -12.5, "delta_g_a_to_b_kcal_per_mol": -13.0}
{"tautomer_a": "NCCNC(O)=CCl", "tautomer_b": "NCCNC(=O)CCl", "delta_h_a_to_b_kcal_per_mol": -22.1, "delta_g_a_to_b_kcal_per_mol": -23.4}
{"tautomer_a": "NCCN=C(O)CCl", "tautomer_b": "NCCNC(=O)CCl", "delta_h_a_to_b_kcal_per_mol": -13.4, "delta_g_a_to_b_kcal_per_mol": -14.4}
{"tautomer_a": "NCCN=C(O)CF", "tautomer_b": "NCCNC(=O)CF", "delta_h_a_to_b_kcal_per_mol": -14.5, "delta_g_a_to_b_kcal_per_mol": -15.3}
{"tautomer_a": "NCCNC(O)=CF", "tautomer_b": "NCCNC(=O)CF", "delta_h_a_to_b_kcal_per_mol": -26.3, "delta_g_a_to_b_kcal_per_mol": -27.4}
{"tautomer_a": "NC=C(O)NCCN", "tautomer_b": "NCCNC(=O)CN", "delta_h_a_to_b_kcal_per_mol": -22.6, "delta_g_a_to_b_kcal_per_mol": -23.9}
{"tautomer_a": "NCCN=C(O)CN", "tautomer_b": "NCCNC(=O)CN", "delta_h_a_to_b_kcal_per_mol": -11.9, "delta_g_a_to_b_kcal_per_mol": -12.5}
{"tautomer_a": "N=CC(O)NCCN", "tautomer_b": "NCCNC(=O)CN", "delta_h_a_to_b_kcal_per_mol": -23.7, "delta_g_a_to_b_kcal_per_mol": -24.5}
{"tautomer_a": "NCCN=C(O)CO", "tautomer_b": "NCCNC(=O)CO", "delta_h_a_to_b_kcal_per_mol": -13.4, "delta_g_a_to_b_kcal_per_mol": -14.3}
{"tautomer_a": "NCCNC(O)=CO", "tautomer_b": "NCCNC(=O)CO", "delta_h_a_to_b_kcal_per_mol": -26.6, "delta_g_a_to_b_kcal_per_mol": -27.9}
{"tautomer_a": "NCCNC(O)C=O", "tautomer_b": "NCCNC(=O)CO", "delta_h_a_to_b_kcal_per_mol": -21.2, "delta_g_a_to_b_kcal_per_mol": -21.0}
{"tautomer_a": "NCCN=C(O)COO", "tautomer_b": "NCCNC(=O)COO", "delta_h_a_to_b_kcal_per_mol": -15.0, "delta_g_a_to_b_kcal_per_mol": -13.7}
{"tautomer_a": "NCCNC(O)=COO", "tautomer_b": "NCCNC(=O)COO", "delta_h_a_to_b_kcal_per_mol": -24.7, "delta_g_a_to_b_kcal_per_mol": -23.3}
{"tautomer_a": "NCNC(O)=CC(=O)O", "tautomer_b": "NCNC(=O)CC(=O)O", "delta_h_a_to_b_kcal_per_mol": -7.2, "delta_g_a_to_b_kcal_per_mol": -8.1}
{"tautomer_a": "NCN=C(O)C=C(O)O", "tautomer_b": "NCNC(=O)CC(=O)O", "delta_h_a_to_b_kcal_per_mol": -20.5, "delta_g_a_to_b_kcal_per_mol": -22.1}
{"tautomer_a": "NCNC(=O)C=C(O)O", "tautomer_b": "NCNC(=O)CC(=O)O", "delta_h_a_to_b_kcal_per_mol": -9.8, "delta_g_a_to_b_kcal_per_mol": -10.4}
{"tautomer_a": "NCN=C(O)CC(=O)O", "tautomer_b": "NCNC(=O)CC(=O)O", "delta_h_a_to_b_kcal_per_mol": -13.4, "delta_g_a_to_b_kcal_per_mol": -13.7}
{"tautomer_a": "NCN=C(O)CCO", "tautomer_b": "NCNC(=O)CCO", "delta_h_a_to_b_kcal_per_mol": -13.6, "delta_g_a_to_b_kcal_per_mol": -14.2}
{"tautomer_a": "NCNC(O)=CCO", "tautomer_b": "NCNC(=O)CCO", "delta_h_a_to_b_kcal_per_mol": -24.6, "delta_g_a_to_b_kcal_per_mol": -24.8}